**Proton affinities, computed (gas phase, 298.15 K, from a machine-learned potential, ±0.4 kcal/mol)**

**C#CCCC(O)=CCO**

| ion formed | atom | proton affinity (kcal/mol) |
| --- | --- | --- |
| C#CCCC([OH2+])=CCO | O | 205.4 |
| C#CCCC(O)=CC[OH2+] | O | 203.0 |

**C=C(O)CB(O)O**

| ion formed | atom | proton affinity (kcal/mol) |
| --- | --- | --- |
| C=C([OH2+])CB(O)O | O | 192.0 |

**C=C(O)CC(=O)O**

| ion formed | atom | proton affinity (kcal/mol) |
| --- | --- | --- |
| C=C(O)CC(O)=[OH+] | O | 198.7 |
| C=C(O)CC(=O)[OH2+] | O | 180.2 |

**C=C(O)CC(=O)OC**

| ion formed | atom | proton affinity (kcal/mol) |
| --- | --- | --- |
| C=C(O)CC(=[OH+])OC | O | 204.8 |
| C=C(O)CC(=O)[OH+]C | O | 187.3 |

**C=C(O)CC(C)=O**

| ion formed | atom | proton affinity (kcal/mol) |
| --- | --- | --- |
| C=C(O)CC(C)=[OH+] | O | 203.7 |

**C=C(O)CC1CC1**

| ion formed | atom | proton affinity (kcal/mol) |
| --- | --- | --- |
| C=C([OH2+])CC1CC1 | O | 186.9 |

**C=C(O)CC1CCC1**

| ion formed | atom | proton affinity (kcal/mol) |
| --- | --- | --- |
| C=C([OH2+])CC1CCC1 | O | 184.0 |

**C=C(O)CC1CO1**

| ion formed | atom | proton affinity (kcal/mol) |
| --- | --- | --- |
| C=C(O)CC1C[OH+]1 | O | 201.4 |

**C=C(O)CC=O**

| ion formed | atom | proton affinity (kcal/mol) |
| --- | --- | --- |
| C=C(O)CC=[OH+] | O | 195.5 |

**C=C(O)CCC#N**

| ion formed | atom | proton affinity (kcal/mol) |
| --- | --- | --- |
| C=C(O)CCC#[NH+] | N | 194.3 |
| C=C([OH2+])CCC#N | O | 183.0 |

**C=C(O)CCCO**

| ion formed | atom | proton affinity (kcal/mol) |
| --- | --- | --- |
| C=C(O)CCC[OH2+] | O | 205.5 |

**C=C(O)CCCl**

| ion formed | atom | proton affinity (kcal/mol) |
| --- | --- | --- |
| C=C([OH2+])CCCl | O | 185.6 |